Distorted molecules: calculated positions (Å) and forces (kJ/mol/Å, ±0.9); atoms in the order of the SMILES, hydrogens last

O=P(O)(O)OCCCO

Energy above the relaxed shape: 468.7 kJ/mol

atom x y z Fx Fy Fz
O1 -0.098 -1.816 -0.626 -41.0 -81.2 -51.3
P2 0.514 -1.666 0.693 171.5 -263.2 -258.7
O3 -0.133 -2.424 1.896 -159.9 -136.7 25.2
O4 2.144 -2.077 0.566 -289.7 313.6 321.6
O5 0.369 -0.292 1.199 197.7 644.1 44.2
C6 0.978 0.962 0.324 8.3 -19.6 50.4
C7 -0.197 2.029 0.069 715.1 -983.0 -1490.8
C8 -1.336 1.284 -0.624 -66.4 -330.1 30.8
O9 -1.088 0.717 -1.908 263.0 -585.8 -21.3
H10 -1.133 -2.533 1.824 211.2 24.5 -6.5
H11 2.197 -2.769 -0.018 23.1 -247.9 -220.6
H12 1.976 1.346 0.874 -258.7 -99.5 -95.6
H13 1.243 0.553 -0.697 -24.4 12.2 129.9
H14 -0.480 2.391 0.772 -541.4 788.5 1436.2
H15 0.289 2.653 -0.706 -42.1 27.5 67.6
H16 -2.091 1.828 -1.102 -172.2 210.9 151.9
H17 -1.741 0.360 0.020 55.4 247.7 -77.7
H18 -0.867 -0.433 -1.767 -49.6 478.0 -35.3

CC(C)/C=C/C=C\CC(=O)O

Energy above the relaxed shape: 78.3 kJ/mol

atom x y z Fx Fy Fz
C1 1.935 0.358 2.877 -0.8 -1.1 -0.5
C2 1.880 -0.443 1.577 -2.8 2.3 -3.6
C3 2.656 -1.750 1.725 1.8 -1.2 3.8
C4 0.459 -0.716 1.192 3.5 -2.1 4.3
C5 -0.134 -0.285 0.071 -1.5 1.1 -1.7
C6 -1.522 -0.572 -0.249 -7.9 -2.3 0.0
C7 -2.191 -0.171 -1.341 20.5 -6.1 6.3
C8 -1.621 0.652 -2.451 -18.3 -72.7 67.4
C9 -2.624 1.614 -3.030 102.2 -193.2 145.2
O10 -3.800 1.650 -2.790 0.1 64.9 -57.9
O11 -1.895 2.343 -3.840 -444.2 449.6 -292.2
H12 2.967 0.558 3.162 1.5 0.3 1.2
H13 1.464 -0.201 3.687 0.4 0.4 -0.1
H14 1.413 1.309 2.776 -0.4 0.3 0.0
H15 2.339 0.150 0.781 -0.5 -0.8 1.2
H16 2.208 -2.370 2.505 1.4 1.0 -1.4
H17 2.651 -2.320 0.798 -0.4 -0.4 -1.7
H18 3.692 -1.554 2.005 -1.9 -0.8 0.0
H19 -0.120 -1.314 1.894 0.2 0.9 -0.7
H20 0.448 0.305 -0.628 -0.4 -0.4 -0.4
H21 -2.058 -1.172 0.478 1.1 0.9 1.0
H22 -3.228 -0.452 -1.452 -4.1 -1.2 -0.6
H23 -1.292 0.021 -3.283 -3.2 -1.3 3.5
H24 -0.745 1.224 -2.148 -5.3 -3.9 2.6
H25 -2.739 3.023 -4.249 358.7 -234.2 124.3